## Calculated enthalpies of isomers (isolated molecules, 298.15 K)

### C9H15N3O3S (±0.3 kcal/mol)

isomer                                             enthalpy above the lowest of these (kcal/mol)
C#C[C@@H]1C[C@@H](C(=O)S(N)(=O)=O)[C@@H](N(C)C)N1  1.2
C#C[C@@H]1C[C@H](C(=O)S(N)(=O)=O)[C@H](N(C)C)N1    1.1
C#C[C@@H]1C[C@@H](C(=O)S(N)(=O)=O)[C@H](N(C)C)N1   0.9
C#C[C@@H]1C[C@H](C(=O)S(N)(=O)=O)[C@@H](N(C)C)N1   0.0

### C8H16F2O2 (±0.5 kcal/mol)

isomer                           enthalpy above the lowest of these (kcal/mol)
CO[C@@](O)(CC(F)F)C(C)(C)C       5.7
CC(C)(C)[C@@H](O)[C@H](O)CC(F)F  0.0

### C12H13FO3 (±0.7 kcal/mol)

isomer                           enthalpy above the lowest of these (kcal/mol)
COC/C=C/C(=O)OCc1ccc(F)cc1       32.5
O=C(OCc1ccc(F)cc1)OCC1CC1        25.1
COCC(=O)CCC(=O)c1ccc(F)cc1       25.0
C=C(C)COC(=O)OCc1ccc(F)cc1       16.8
O=C(CCO)CCC(=O)c1ccc(F)cc1       10.0
C[C@@H](Cc1ccc(F)cc1)OC(=O)CC=O  7.6
O=C(CCF)OC(=O)CCc1ccccc1         0.0

### C9H16S2 (±0.5 kcal/mol)

isomer                         enthalpy above the lowest of these (kcal/mol)
C=C[C@@H](C[C@H](C=C)SC)SC     34.9
C1CC[C@@H]2CSCS[C@H]2CC1       3.7
C1CS[C@@H]2CCCSC[C@H]2C1       0.0
CS[C@@H]1CC[C@@H]2CCC[C@H]2S1  0.0